Heats of reaction, computed (isolated molecules, 298.15 K, from a machine-learned potential, ±0.6 kcal/mol)

reaction	type	ΔH (kcal/mol)	ΔG (kcal/mol)	log10 K
CCC#CCN + C ⇌ C#CCN + CCC	exchange of groups with methane	6.3	5.6	-4.1
CCC(=O)c1nnon1 + C#N ⇌ CCC(O)(C#N)c1nnon1	addition of hydrogen cyanide to the carbonyl group	-9.3	2.3	-1.7
C#CCOC(=O)C=C + [H][H] ⇌ C#CCOC(=O)CC	hydrogenation of the C=C bond	-30.7	-22.4	16.4
C#Cc1ccc(C)cc1 + ClCl ⇌ C#Cc1ccc(C)c(Cl)c1 + Cl	chlorination of the aromatic ring	-29.8	-28.7	21.1
COC(=O)CN=CCS + C ⇌ CC=NCC(=O)OC + CS	exchange of groups with methane	3.4	1.0	-0.7
OOCCF ⇌ O=CCF + O	loss of water from the hydroperoxide	-56.0	-67.0	49.1
CCC#CCNC(C)=O + O ⇌ CC(=O)O + CCC#CCN	hydrolysis of the C(=O)-N bond	4.7	3.7	-2.7
[N-]=[N+]=NCCF + [H][H] ⇌ NCCF + N#N	reduction of the azide with hydrogen	-77.5	-79.1	58.0